Reaction energies (computed, gas phase, 298.15 K, ±0.6 kcal/mol)

{"reaction": "COC(=O)C=CS(C)=O + Cl → COC(=O)CC(Cl)S(C)=O", "type": "addition of hydrogen chloride to the C=C bond", "delta_h_kcal_per_mol": -14.0}
{"reaction": "COC(=O)C=CS(C)=O + Br → COC(=O)C(Br)CS(C)=O", "type": "addition of hydrogen bromide to the C=C bond", "delta_h_kcal_per_mol": -13.9}
{"reaction": "COC(=O)C=CS(C)=O + Br → COC(=O)CC(Br)S(C)=O", "type": "addition of hydrogen bromide to the C=C bond", "delta_h_kcal_per_mol": -16.2}
{"reaction": "COC(=O)C=CS(C)=O + C → C=CS(C)=O + COC(C)=O", "type": "exchange of groups with methane", "delta_h_kcal_per_mol": 4.0}
{"reaction": "COC(=O)C=CS(C)=O + C=CC=C → COC(=O)C1CC=CCC1S(C)=O", "type": "Diels-Alder reaction with 1,3-butadiene", "delta_h_kcal_per_mol": -40.4}
{"reaction": "COC(=O)C=CS(C)=O + ClCl → COC(=O)C=CS(=O)CCl + Cl", "type": "chlorination of a saturated carbon", "delta_h_kcal_per_mol": -24.3}
{"reaction": "COC(=O)C=CS(C)=O + [H][H] → COC(=O)CCS(C)=O", "type": "hydrogenation of the C=C bond", "delta_h_kcal_per_mol": -30.3}
{"reaction": "COC(=O)C=CS(C)=O + Cl → COC(=O)C(Cl)CS(C)=O", "type": "addition of hydrogen chloride to the C=C bond", "delta_h_kcal_per_mol": -11.1}
{"reaction": "COC(=O)C=CSC + Cl → COC(=O)C(Cl)CSC", "type": "addition of hydrogen chloride to the C=C bond", "delta_h_kcal_per_mol": -8.5}
{"reaction": "COC(=O)C=CSC + [H][H] → COC(=O)CCSC", "type": "hydrogenation of the C=C bond", "delta_h_kcal_per_mol": -25.4}
{"reaction": "COC(=O)C=CSC + Br → COC(=O)CC(Br)SC", "type": "addition of hydrogen bromide to the C=C bond", "delta_h_kcal_per_mol": -13.2}
{"reaction": "COC(=O)C=CSC + ClCl → CSC=CC(=O)OCCl + Cl", "type": "chlorination of a saturated carbon", "delta_h_kcal_per_mol": -28.4}
{"reaction": "COC(=O)C=CSC + ClCl → COC(=O)C=CSCCl + Cl", "type": "chlorination of a saturated carbon", "delta_h_kcal_per_mol": -26.5}
{"reaction": "COC(=O)C=CSC + OO → COC(=O)C=CS(C)=O + O", "type": "oxidation of the sulfur atom with hydrogen peroxide", "delta_h_kcal_per_mol": -48.3}
{"reaction": "COC(=O)C=CSC + Cl → COC(=O)CC(Cl)SC", "type": "addition of hydrogen chloride to the C=C bond", "delta_h_kcal_per_mol": -10.9}